Bonds broken and formed (computed, gas phase, 298.15 K, bond dissociation enthalpies in kJ/mol, machine-learned potential, ±2 kJ/mol)

CCc1cccc(C=O)n1 + hydrogen chloride, Cl -> O=Cc1cccc(CCl)n1 + methane, C; broken C-C in CCc1cccc(C=O)n1 331.7, Cl-H in hydrogen chloride, Cl 431.1; formed C-Cl in O=Cc1cccc(CCl)n1 300.9, C-H in methane, C 438.0; ΔH 762.8 - 738.9 = 23.9 kJ/mol

N#CCCC(CN)C1CC1 + chloromethane, CCl -> methane, C + N#CCCC(C(N)Cl)C1CC1; broken H-C in N#CCCC(CN)C1CC1 390.4, C-Cl in chloromethane, CCl 349.7; formed H-C in methane, C 438.0, C-Cl in N#CCCC(C(N)Cl)C1CC1 352.7; ΔH 740.1 - 790.7 = -50.6 kJ/mol